Calculated deprotonation enthalpies (gas phase, 298.15 K, ±0.5 kcal/mol)

C#CC1CCCC(C#N)O1:

ion formed	atom	deprotonation enthalpy (kcal/mol)
[C-]#CC1CCCC(C#N)O1	C	363.8
C#CC1CCC[C-](C#N)O1	C	370.9

C#CC1CCCC(C(=O)O)O1:

ion formed	atom	deprotonation enthalpy (kcal/mol)
C#CC1CCCC(C(=O)[O-])O1	O	338.2
[C-]#CC1CCCC(C(=O)O)O1	C	366.1
C#CC1CCC[C-](C(=O)O)O1	C	366.7